Bond dissociation enthalpies, computed (isolated molecules, 298.15 K, ±0.5 kcal/mol):

CC(C)(C)COC(=O)CC(F)(F)F

| bond | radicals formed | bond dissociation enthalpy (kcal/mol) |
| --- | --- | --- |
| C-C | methyl radical, [CH3] + C[C](C)COC(=O)CC(F)(F)F | 87.5 |
| C-C | tert-butyl radical, C[C](C)C + [CH2]OC(=O)CC(F)(F)F | 88.3 |
| C-O | [CH2]C(C)(C)C + [O]C(=O)CC(F)(F)F | 93.0 |
| C-O | CC(C)(C)C[O] + O=[C]CC(F)(F)F | 99.8 |
| C-C | CC(C)(C)CO[C]=O + [CH2]C(F)(F)F | 92.3 |
| C-C | [CH2]C(=O)OCC(C)(C)C + F[C](F)F | 93.6 |
| C-F | CC(C)(C)COC(=O)C[C](F)F + fluorine atom, [F] | 126.1 |
| C-H | [CH2]C(C)(C)COC(=O)CC(F)(F)F + hydrogen atom, [H] | 102.5 |
| C-H | CC(C)(C)[CH]OC(=O)CC(F)(F)F + hydrogen atom, [H] | 99.2 |
| C-H | CC(C)(C)COC(=O)[CH]C(F)(F)F + hydrogen atom, [H] | 99.5 |

C=C(C)CC(N)(O)COC

| bond | radicals formed | bond dissociation enthalpy (kcal/mol) |
| --- | --- | --- |
| C-C | C=[C]CC(N)(O)COC + methyl radical, [CH3] | 99.6 |
| C-C | C=[C]C + [CH2]C(N)(O)COC | 99.7 |
| C-C | [CH2]C(=C)C + COC[C](N)O | 73.7 |
| C-N | C=C(C)C[C](O)COC + amino radical, [NH2] | 89.0 |
| C-O | C=C(C)C[C](N)COC + hydroxyl radical, [OH] | 94.6 |
| C-C | C=C(C)C[C](N)O + [CH2]OC | 84.6 |
| C-O | [CH2]C(N)(O)CC(=C)C + methoxy radical, C[O] | 88.5 |
| C-O | C=C(C)CC(N)(O)C[O] + methyl radical, [CH3] | 83.6 |
| C-H | [CH]=C(C)CC(N)(O)COC + hydrogen atom, [H] | 112.1 |
| C-H | [CH2]C(=C)CC(N)(O)COC + hydrogen atom, [H] | 88.5 |
| C-H | C=C(C)[CH]C(N)(O)COC + hydrogen atom, [H] | 89.4 |
| N-H | C=C(C)CC([NH])(O)COC + hydrogen atom, [H] | 102.7 |
| O-H | C=C(C)CC(N)([O])COC + hydrogen atom, [H] | 107.3 |
| C-H | C=C(C)CC(N)(O)[CH]OC + hydrogen atom, [H] | 96.9 |
| C-H | [CH2]OCC(N)(O)CC(=C)C + hydrogen atom, [H] | 96.8 |

CC(=O)C1CCN(C(F)(F)F)C(=O)C1

| bond | radicals formed | bond dissociation enthalpy (kcal/mol) |
| --- | --- | --- |
| C-C | methyl radical, [CH3] + O=[C]C1CCN(C(F)(F)F)C(=O)C1 | 85.2 |
| C-C | acetyl radical, C[C]=O + O=C1C[CH]CCN1C(F)(F)F | 81.7 |
| C-N | CC(=O)C1CC[N]C(=O)C1 + F[C](F)F | 98.4 |
| C-F | CC(=O)C1CCN([C](F)F)C(=O)C1 + fluorine atom, [F] | 124.1 |
| C-H | [CH2]C(=O)C1CCN(C(F)(F)F)C(=O)C1 + hydrogen atom, [H] | 96.0 |
| C-H | CC(=O)[C]1CCN(C(F)(F)F)C(=O)C1 + hydrogen atom, [H] | 89.3 |
| C-H | CC(=O)C1[CH]CN(C(F)(F)F)C(=O)C1 + hydrogen atom, [H] | 99.8 |
| C-H | CC(=O)C1C[CH]N(C(F)(F)F)C(=O)C1 + hydrogen atom, [H] | 93.6 |
| C-H | CC(=O)C1[CH]C(=O)N(C(F)(F)F)CC1 + hydrogen atom, [H] | 93.1 |

CCC(C)C(F)F

| bond | radicals formed | bond dissociation enthalpy (kcal/mol) |
| --- | --- | --- |
| C-C | methyl radical, [CH3] + [CH2]C(C)C(F)F | 89.3 |
| C-C | ethyl radical, [CH2]C + C[CH]C(F)F | 88.8 |
| C-C | CC[CH]C(F)F + methyl radical, [CH3] | 90.2 |
| C-C | C[CH]CC + F[CH]F | 94.2 |
| C-F | CCC(C)[CH]F + fluorine atom, [F] | 121.7 |
| C-H | [CH2]CC(C)C(F)F + hydrogen atom, [H] | 101.1 |
| C-H | C[CH]C(C)C(F)F + hydrogen atom, [H] | 99.2 |
| C-H | CC[C](C)C(F)F + hydrogen atom, [H] | 98.2 |
| C-H | [CH2]C(CC)C(F)F + hydrogen atom, [H] | 101.9 |
| C-H | CCC(C)[C](F)F + hydrogen atom, [H] | 100.9 |